Isomers (computed, gas phase, 298.15 K)

C12H13FN2O (±0.3 kcal/mol):

isomer: relative enthalpy (kcal/mol)
- CO/C(CCC#N)=N/Cc1ccc(F)cc1: 0.0
- CO/C(CCC#N)=N\Cc1ccc(F)cc1: 3.8

C12H8N4O2 (±0.8 kcal/mol):

- O=C(Oc1ccnnc1)c1ccc2[nH]cnc2c1: 0.0
- O=Cc1nccc2c1ccc1cnc(NO)nc12: 10.9